# Vibrations (computed, gas phase, harmonic)

## COC(=O)[C@]1(N)[C@H]2[C@@H](C(=O)O)CCC[C@H]2N1C(C)C, C13H22N2O4

Vibrational wavenumbers, cm⁻¹: 40, 55, 69, 77, 90, 112, 128, 144, 151, 160, 187, 221, 241, 251, 259, 265, 289, 299, 320, 334, 357, 396, 404, 410, 421, 470, 519, 539, 548, 628, 641, 704, 725, 741, 753, 792, 813, 839, 891, 904, 910, 923, 937, 942, 958, 966, 1001, 1005, 1012, 1040, 1054, 1074, 1088, 1096, 1121, 1148, 1184, 1185, 1200, 1204, 1214, 1223, 1230, 1240, 1253, 1267, 1284, 1296, 1316, 1321, 1340, 1358, 1362, 1372, 1381, 1384, 1387, 1401, 1407, 1409, 1422, 1479, 1480, 1486, 1492, 1494, 1497, 1500, 1507, 1508, 1516, 1522, 1630, 1778, 1809, 2942, 3020, 3036, 3036, 3039, 3054, 3058, 3067, 3069, 3084, 3094, 3113, 3114, 3115, 3119, 3124, 3126, 3155, 3187, 3217, 3490, 3587
Zero-point energy: 931.0 kJ/mol
Entropy at 298.15 K (vibrations below 60 cm^-1 counted as 60): 584.5 J/(mol K)
Rotational constants (GHz): 0.504, 0.343, 0.262

## COC(=O)[C@]1(N)[C@@H]2[C@H](C(=O)O)CCC[C@H]2N1C(C)C, C13H22N2O4

Vibrational wavenumbers, cm⁻¹: 40, 59, 78, 88, 94, 108, 115, 140, 145, 160, 192, 206, 226, 234, 237, 263, 284, 298, 310, 328, 340, 358, 380, 407, 431, 459, 495, 518, 535, 568, 597, 620, 637, 672, 762, 769, 778, 810, 831, 861, 877, 894, 926, 933, 937, 946, 970, 1004, 1008, 1022, 1062, 1077, 1087, 1109, 1128, 1152, 1169, 1177, 1184, 1190, 1202, 1216, 1222, 1241, 1251, 1255, 1273, 1292, 1305, 1314, 1324, 1343, 1357, 1366, 1366, 1377, 1385, 1404, 1408, 1419, 1430, 1448, 1479, 1490, 1492, 1493, 1496, 1501, 1506, 1508, 1511, 1520, 1638, 1785, 1810, 2937, 3023, 3035, 3036, 3039, 3044, 3046, 3057, 3059, 3064, 3086, 3101, 3106, 3113, 3119, 3120, 3128, 3145, 3185, 3518, 3616, 3770
Zero-point energy: 927.4 kJ/mol
Entropy at 298.15 K (vibrations below 60 cm^-1 counted as 60): 590.4 J/(mol K)
Rotational constants (GHz): 0.495, 0.392, 0.285

## COC(=O)[C@]1(N)CCCNC[C@@H]1N, C8H17N3O2

Vibrational wavenumbers, cm⁻¹: 34, 93, 109, 150, 168, 184, 236, 241, 265, 276, 317, 335, 354, 360, 369, 383, 414, 458, 496, 542, 607, 627, 746, 756, 814, 835, 870, 890, 904, 921, 960, 980, 1015, 1039, 1058, 1068, 1111, 1125, 1131, 1169, 1181, 1186, 1213, 1217, 1242, 1270, 1277, 1289, 1348, 1358, 1372, 1376, 1388, 1399, 1404, 1431, 1478, 1486, 1487, 1492, 1496, 1504, 1508, 1516, 1651, 1661, 1773, 3015, 3024, 3031, 3037, 3042, 3066, 3075, 3077, 3082, 3095, 3149, 3179, 3488, 3500, 3515, 3579, 3588
Zero-point energy: 699.5 kJ/mol
Entropy at 298.15 K (vibrations below 60 cm^-1 counted as 60): 467.5 J/(mol K)
Rotational constants (GHz): 1.292, 0.581, 0.524

## COC(=O)[C@]1(N)CN[C@H]2CCC[C@H]21, C9H16N2O2

Vibrational wavenumbers, cm⁻¹: 32, 66, 94, 156, 167, 190, 214, 234, 265, 324, 334, 361, 385, 422, 457, 497, 568, 620, 700, 738, 795, 797, 825, 859, 885, 901, 913, 928, 955, 962, 994, 1022, 1040, 1056, 1071, 1078, 1115, 1120, 1158, 1185, 1198, 1218, 1225, 1248, 1273, 1287, 1291, 1315, 1324, 1336, 1349, 1353, 1354, 1362, 1387, 1477, 1488, 1493, 1496, 1498, 1500, 1509, 1513, 1672, 1779, 3043, 3045, 3060, 3062, 3063, 3065, 3091, 3099, 3101, 3116, 3117, 3148, 3179, 3489, 3497, 3571
Zero-point energy: 671.0 kJ/mol
Entropy at 298.15 K (vibrations below 60 cm^-1 counted as 60): 455.3 J/(mol K)
Rotational constants (GHz): 1.527, 0.555, 0.532

## COC(=O)[C@]1(N)N[C@H](O)S[C@@H](C)[C@H]1C, C8H16N2O3S

Vibrational wavenumbers, cm⁻¹: 50, 75, 91, 123, 133, 154, 199, 215, 220, 228, 256, 261, 276, 287, 313, 321, 341, 362, 383, 397, 425, 485, 509, 534, 630, 678, 717, 748, 776, 812, 876, 897, 933, 976, 994, 1010, 1031, 1045, 1079, 1095, 1121, 1136, 1144, 1185, 1188, 1221, 1246, 1259, 1273, 1291, 1306, 1340, 1356, 1369, 1387, 1405, 1415, 1421, 1478, 1493, 1496, 1498, 1502, 1508, 1516, 1521, 1656, 1796, 3037, 3039, 3046, 3050, 3068, 3086, 3111, 3116, 3123, 3152, 3155, 3185, 3500, 3508, 3584, 3807
Zero-point energy: 664.1 kJ/mol
Entropy at 298.15 K (vibrations below 60 cm^-1 counted as 60): 511.3 J/(mol K)
Rotational constants (GHz): 0.891, 0.487, 0.402

## COC(=O)[C@]1(N)N[C@H](O)S[C@@H](C)[C@@H]1C, C8H16N2O3S

Vibrational wavenumbers, cm⁻¹: 61, 77, 106, 119, 139, 158, 194, 206, 220, 234, 243, 263, 272, 301, 320, 322, 343, 368, 401, 434, 445, 456, 516, 552, 594, 653, 722, 757, 780, 813, 855, 870, 915, 971, 1007, 1013, 1035, 1057, 1063, 1094, 1122, 1138, 1153, 1176, 1186, 1207, 1222, 1253, 1270, 1296, 1310, 1336, 1342, 1372, 1376, 1391, 1416, 1421, 1478, 1488, 1495, 1496, 1499, 1508, 1510, 1516, 1645, 1797, 3024, 3033, 3044, 3048, 3065, 3079, 3111, 3118, 3126, 3148, 3159, 3182, 3495, 3525, 3590, 3804
Zero-point energy: 663.4 kJ/mol
Entropy at 298.15 K (vibrations below 60 cm^-1 counted as 60): 508.7 J/(mol K)
Rotational constants (GHz): 1.022, 0.452, 0.400